Calculated bonds broken and formed (isolated molecules, 298.15 K, bond dissociation enthalpies in kJ/mol, machine-learned potential, ±2 kJ/mol)

CC(=O)OC(C)(C)C + O → CO + CC(=O)OC(C)C; broken C-C in CC(=O)OC(C)(C)C 372.4, O-H in O 496.4; formed C-O in CO 384.1, C-H in CC(=O)OC(C)C 415.4; ΔH 868.8 - 799.5 = 69.3 kJ/mol